Calculated electron affinities of radicals (isolated molecules, 298.15 K, from a machine-learned potential, ±0.6 kcal/mol):

radical: anion, electron affinity (kcal/mol)
COC(=O)OB([O])C(OC)C(=O)n1nnc(N)n1: COC(=O)OB([O-])C(OC)C(=O)n1nnc(N)n1, 93.0
CO[C](B(O)OC(=O)OC)C(=O)n1nnc(N)n1: COC(=O)OB(O)[C-](OC)C(=O)n1nnc(N)n1, 62.6
[CH2]C(=O)OCC(=O)N=Cc1ccncc1: [CH2-]C(=O)OCC(=O)N=Cc1ccncc1, 56.8
CC(=O)O[CH]C(=O)N=Cc1ccncc1: CC(=O)O[CH-]C(=O)N=Cc1ccncc1, 57.6
CC#Cc1ccc([N]C(C)=O)cc1: CC#Cc1ccc([N-]C(C)=O)cc1, 62.7
[CH2]C(=O)Nc1ccc(C#CC)cc1: [CH2-]C(=O)Nc1ccc(C#CC)cc1, 47.0
[CH2]C(=O)OC1CCN(N(C)C)C1: [CH2-]C(=O)OC1CCN(N(C)C)C1, 45.3